**Enthalpies of isomers, calculated (gas phase, 298.15 K)**

C13H26NP (±0.2 kcal/mol):

| isomer | enthalpy above the lowest of these (kcal/mol) |
| --- | --- |
| CP(C)[C@H]1CC[C@H]2CCNCC[C@H]2CC1 | 1.4 |
| CP(C)[C@@H]1CC[C@H]2CCNCC[C@H]2CC1 | 0.4 |
| CP(C)C1CC[C@@H]2CCNCC[C@H]2CC1 | 0.0 |

C4H9NO3Si (±0.4 kcal/mol):

| isomer | enthalpy above the lowest of these (kcal/mol) |
| --- | --- |
| CC(=O)O/C(C[SiH3])=N\O | 48.4 |
| O=C(O)CC/C([SiH3])=N\O | 42.9 |
| NC(=O)COC(=O)C[SiH3] | 1.2 |
| O=C(O)CC(=O)NC[SiH3] | 0.0 |

C9H10Cl2S (±0.5 kcal/mol):

| isomer | enthalpy above the lowest of these (kcal/mol) |
| --- | --- |
| ClCCSCc1ccc(Cl)cc1 | 0.2 |
| CS[C@@H](Cl)Cc1ccc(Cl)cc1 | 0.0 |

C10H19N5O3S (±0.3 kcal/mol):

| isomer | enthalpy above the lowest of these (kcal/mol) |
| --- | --- |
| C[C@@H](Cc1nnno1)[C@H]1CCCN[C@@H](S(N)(=O)=O)C1 | 2.8 |
| C[C@@H](Cc1nnno1)[C@@H]1CCCN[C@H](S(N)(=O)=O)C1 | 2.2 |
| C[C@@H](Cc1nnno1)[C@H]1CCCN[C@H](S(N)(=O)=O)C1 | 1.1 |
| C[C@@H](Cc1nnno1)[C@@H]1CCCN[C@@H](S(N)(=O)=O)C1 | 0.0 |

C7H9N7O5 (±0.3 kcal/mol):

| isomer | enthalpy above the lowest of these (kcal/mol) |
| --- | --- |
| NCOC(=O)[C@@H](/C=N/O)C(=O)n1nnnc1C(N)=O | 2.9 |
| NCOC(=O)[C@@H](/C=N\O)C(=O)n1nnnc1C(N)=O | 0.0 |

C11H16N7O3P (±0.3 kcal/mol):

| isomer | enthalpy above the lowest of these (kcal/mol) |
| --- | --- |
| CP(C)C[C@@H](c1nnn[nH]1)c1ccnc(O)c1/C(=N\O)NO | 6.4 |
| CP(C)C[C@@H](c1nnn[nH]1)c1ccnc(O)c1/C(=N/O)NO | 0.0 |

C12H16N2O4 (±0.3 kcal/mol):

| isomer | enthalpy above the lowest of these (kcal/mol) |
| --- | --- |
| COc1ccccc1C(=O)N[C@@H]1CCO[C@@H]1NO | 0.2 |
| COc1ccccc1C(=O)N[C@@H]1CCO[C@H]1NO | 0.0 |

C9H8F2N2O2 (±0.2 kcal/mol):

| isomer | enthalpy above the lowest of these (kcal/mol) |
| --- | --- |
| O=[N+]([O-])c1ccc([C@@H]2N[C@@H]2C(F)F)cc1 | 0.2 |
| O=[N+]([O-])c1ccc([C@@H]2N[C@H]2C(F)F)cc1 | 0.0 |